Computed bond dissociation enthalpy by substituent (gas phase, 298.15 K, from a machine-learned potential, ±2 kJ/mol)

| substituent | molecule | product | bond dissociation enthalpy (kJ/mol) |
| --- | --- | --- | --- |
| propynyl | CC#CCC(N)(O)C1CC1 | CC#C[CH]C(N)(O)C1CC1 + [H] | 378.1 |
| isopropenyl | C=C(C)CC(N)(O)C1CC1 | C=C(C)[CH]C(N)(O)C1CC1 + [H] | 382.0 |
| 4-fluorophenyl | NC(O)(Cc1ccc(F)cc1)C1CC1 | NC(O)([CH]c1ccc(F)cc1)C1CC1 + [H] | 386.2 |
| 4-(trifluoromethyl)phenyl | NC(O)(Cc1ccc(C(F)(F)F)cc1)C1CC1 | NC(O)([CH]c1ccc(C(F)(F)F)cc1)C1CC1 + [H] | 389.0 |
| silyl | NC(O)(C[SiH3])C1CC1 | NC(O)([CH][SiH3])C1CC1 + [H] | 408.5 |
| methyl | CCC(N)(O)C1CC1 | C[CH]C(N)(O)C1CC1 + [H] | 416.6 |
| H | CC(N)(O)C1CC1 | [CH2]C(N)(O)C1CC1 + [H] | 429.8 |

| substituent | molecule | product | bond dissociation enthalpy (kJ/mol) |
| --- | --- | --- | --- |
| trimethylsilyl | C[Si](C)(C)C(O)(O)CC1CO1 | C[Si](C)(C)C(O)(O)[CH]C1CO1 + [H] | 406.7 |
| dimethylamino | CN(C)C(O)(O)CC1CO1 | CN(C)C(O)(O)[CH]C1CO1 + [H] | 413.2 |
| H | OC(O)CC1CO1 | OC(O)[CH]C1CO1 + [H] | 415.1 |
| chloromethyl | OC(O)(CCl)CC1CO1 | OC(O)([CH]C1CO1)CCl + [H] | 415.2 |
| fluoro | OC(O)(F)CC1CO1 | OC(O)(F)[CH]C1CO1 + [H] | 416.4 |
| amino | NC(O)(O)CC1CO1 | NC(O)(O)[CH]C1CO1 + [H] | 416.9 |
| allyl | C=CCC(O)(O)CC1CO1 | C=CCC(O)(O)[CH]C1CO1 + [H] | 417.0 |